Proton affinities, calculated (gas phase, 298.15 K, machine-learned potential, ±0.02 eV):

**NC1CC(Br)CO1**

ion formed: atom; proton affinity (eV)
- [NH3+]C1CC(Br)CO1: N; 9.480

**NC1CC(C(=O)O)CO1**

- [NH3+]C1CC(C(=O)O)CO1: N; 9.838